Electron affinities of radicals, computed (isolated molecules, 298.15 K, ±2 kJ/mol)

radical: anion | electron affinity (kJ/mol)
CC(=O)N[C]1COC1=O: CC(=O)N[C-]1COC1=O | 197.8
[CH2]C(=O)NC1COC1=O: [CH2-]C(=O)NC1COC1=O | 203.5
CC(=O)[N]C1COC1=O: CC(=O)[N-]C1COC1=O | 319.4